Computed vibrations (isolated molecules, harmonic)

C[C@@H]1CCN[C@H]2[C@@H]3CCSC[C@@H]3C[C@@H]21, C12H21NS:

Frequencies (harmonic, cm-1): 32, 85, 134, 159, 181, 202, 222, 260, 277, 311, 347, 384, 393, 415, 446, 469, 518, 548, 573, 600, 644, 675, 767, 792, 796, 841, 848, 864, 904, 915, 946, 975, 981, 991, 1010, 1019, 1040, 1061, 1072, 1096, 1104, 1123, 1128, 1145, 1156, 1164, 1176, 1186, 1222, 1232, 1245, 1260, 1266, 1273, 1301, 1308, 1318, 1334, 1338, 1347, 1365, 1368, 1376, 1377, 1384, 1398, 1410, 1418, 1436, 1476, 1478, 1483, 1496, 1499, 1502, 1506, 1508, 1519, 2892, 2954, 3004, 3022, 3022, 3029, 3034, 3037, 3040, 3041, 3048, 3060, 3069, 3080, 3084, 3095, 3100, 3107, 3109, 3116, 3513
Zero-point energy: 837 kJ/mol
Entropy at 298.15 K (vibrations below 60 cm^-1 counted as 60): 461.9 J/(mol K)
Rotational constants (GHz): 1.369, 0.368, 0.316

CC(C)(C)[C@@H]1CCC=C[C@H]1Br, C10H17Br:

Frequencies (harmonic, cm-1): 75, 77, 155, 178, 192, 230, 251, 270, 298, 310, 344, 364, 391, 412, 429, 452, 534, 600, 647, 725, 751, 812, 837, 898, 915, 944, 953, 959, 966, 986, 997, 1045, 1050, 1074, 1089, 1132, 1172, 1191, 1198, 1238, 1250, 1272, 1287, 1350, 1354, 1366, 1389, 1402, 1403, 1408, 1433, 1435, 1482, 1486, 1488, 1493, 1502, 1516, 1516, 1524, 1696, 3021, 3025, 3028, 3038, 3040, 3049, 3064, 3099, 3102, 3103, 3105, 3108, 3111, 3123, 3134, 3160, 3183
Zero-point energy: 656 kJ/mol
Entropy at 298.15 K (vibrations below 60 cm^-1 counted as 60): 445.4 J/(mol K)
Rotational constants (GHz): 1.150, 0.566, 0.470